**Bond strengths, calculated (isolated molecules, 298.15 K, from a machine-learned potential, ±0.7 kcal/mol)**

**O=C(c1cnccc1F)N1CCC(B(O)OC(F)(F)F)CC1**

bond	radicals formed	bond dissociation enthalpy (kcal/mol)
C-H	O=C(c1cnccc1F)N1CC[C](B(O)OC(F)(F)F)CC1 + [H]	89.7
C-N	O=[C]c1cnccc1F + OB(OC(F)(F)F)C1CC[N]CC1	92.7
C-H	O=C(c1cnccc1F)N1[CH]CC(B(O)OC(F)(F)F)CC1 + [H]	93.1
C-C	O=[C]N1CCC(B(O)OC(F)(F)F)CC1 + Fc1[c]cncc1	99.6
C-H	O=C(c1cnccc1F)N1C[CH]C(B(O)OC(F)(F)F)CC1 + [H]	100.6
C-B	O=C(c1cnccc1F)N1CC[CH]CC1 + O[B]OC(F)(F)F	101.9
C-O	[O]B(O)C1CCN(C(=O)c2cnccc2F)CC1 + F[C](F)F	106.9
C-H	O=C(c1cn[c]cc1F)N1CCC(B(O)OC(F)(F)F)CC1 + [H]	108.1
C-H	O=C(c1[c]nccc1F)N1CCC(B(O)OC(F)(F)F)CC1 + [H]	108.8
O-H	[O]B(OC(F)(F)F)C1CCN(C(=O)c2cnccc2F)CC1 + [H]	114.1
C-H	O=C(c1cnc[c]c1F)N1CCC(B(O)OC(F)(F)F)CC1 + [H]	115.7
C-F	O=C(c1[c]ccnc1)N1CCC(B(O)OC(F)(F)F)CC1 + [F]	125.2
C-F	O=C(c1cnccc1F)N1CCC(B(O)O[C](F)F)CC1 + [F]	127.7
B-O	O=C(c1cnccc1F)N1CCC([B]O)CC1 + [O]C(F)(F)F	147.4
B-O	O=C(c1cnccc1F)N1CCC([B]OC(F)(F)F)CC1 + [OH]	150.8

**O=C(c1cnnnc1)C(c1ccccc1)c1cnccn1**

bond	radicals formed	bond dissociation enthalpy (kcal/mol)
C-C	O=[C]c1cnnnc1 + [CH](c1ccccc1)c1cnccn1	65.9
C-C	O=C([CH]c1ccccc1)c1cnnnc1 + [c]1cnccn1	80.6
C-H	O=C([C](c1ccccc1)c1cnccn1)c1cnnnc1 + [H]	81.3
C-C	O=C([CH]c1cnccn1)c1cnnnc1 + [c]1ccccc1	87.0
C-C	O=[C]C(c1ccccc1)c1cnccn1 + [c]1cnnnc1	95.2
C-H	O=C(c1[c]nnnc1)C(c1ccccc1)c1cnccn1 + [H]	106.6
C-H	O=C(c1cnnnc1)C(c1ccccc1)c1[c]nccn1 + [H]	107.0
C-H	O=C(c1cnnnc1)C(c1ccccc1)c1cnc[c]n1 + [H]	108.1
C-H	O=C(c1cnnnc1)C(c1ccccc1)c1cn[c]cn1 + [H]	108.2
C-H	O=C(c1cnnnc1)C(c1[c]cccc1)c1cnccn1 + [H]	112.6
C-H	O=C(c1cnnnc1)C(c1c[c]ccc1)c1cnccn1 + [H]	113.1
C-H	O=C(c1cnnnc1)C(c1cc[c]cc1)c1cnccn1 + [H]	113.4